# Enthalpies of homolysis (calculated, isolated molecules, 298.15 K, some bonds left out, ±0.6 kcal/mol)

## CN(C)C(C)(C)CC(C)(C)C

{"bond": "C-N", "radicals_formed": "C[N]C + C[C](C)CC(C)(C)C", "enthalpy_of_homolysis_kcal_per_mol": 69.3}
{"bond": "C-C", "radicals_formed": "C[C](C)N(C)C + [CH2]C(C)(C)C", "enthalpy_of_homolysis_kcal_per_mol": 74.6}
{"bond": "C-N", "radicals_formed": "methyl radical, [CH3] + C[N]C(C)(C)CC(C)(C)C", "enthalpy_of_homolysis_kcal_per_mol": 74.9}
{"bond": "C-C", "radicals_formed": "C[C](CC(C)(C)C)N(C)C + methyl radical, [CH3]", "enthalpy_of_homolysis_kcal_per_mol": 76.0}
{"bond": "C-C", "radicals_formed": "[CH2]C(C)(C)N(C)C + tert-butyl radical, C[C](C)C", "enthalpy_of_homolysis_kcal_per_mol": 80.7}
{"bond": "C-C", "radicals_formed": "C[C](C)CC(C)(C)N(C)C + methyl radical, [CH3]", "enthalpy_of_homolysis_kcal_per_mol": 82.4}
{"bond": "C-H", "radicals_formed": "[CH2]N(C)C(C)(C)CC(C)(C)C + hydrogen atom, [H]", "enthalpy_of_homolysis_kcal_per_mol": 91.9}
{"bond": "C-H", "radicals_formed": "CN(C)C(C)(C)[CH]C(C)(C)C + hydrogen atom, [H]", "enthalpy_of_homolysis_kcal_per_mol": 97.1}
{"bond": "C-H", "radicals_formed": "[CH2]C(C)(C)CC(C)(C)N(C)C + hydrogen atom, [H]", "enthalpy_of_homolysis_kcal_per_mol": 101.2}
{"bond": "C-H", "radicals_formed": "[CH2]C(C)(CC(C)(C)C)N(C)C + hydrogen atom, [H]", "enthalpy_of_homolysis_kcal_per_mol": 101.2}

## CC(C)C(N)C(=O)OCc1ccccc1

{"bond": "C-C", "radicals_formed": "isopropyl radical, C[CH]C + N[CH]C(=O)OCc1ccccc1", "enthalpy_of_homolysis_kcal_per_mol": 69.8}
{"bond": "C-H", "radicals_formed": "CC(C)[C](N)C(=O)OCc1ccccc1 + hydrogen atom, [H]", "enthalpy_of_homolysis_kcal_per_mol": 80.3}
{"bond": "C-N", "radicals_formed": "CC(C)[CH]C(=O)OCc1ccccc1 + amino radical, [NH2]", "enthalpy_of_homolysis_kcal_per_mol": 81.6}
{"bond": "C-H", "radicals_formed": "CC(C)C(N)C(=O)O[CH]c1ccccc1 + hydrogen atom, [H]", "enthalpy_of_homolysis_kcal_per_mol": 87.1}
{"bond": "C-C", "radicals_formed": "CC(C)[CH]N + O=[C]OCc1ccccc1", "enthalpy_of_homolysis_kcal_per_mol": 87.2}
{"bond": "C-C", "radicals_formed": "methyl radical, [CH3] + C[CH]C(N)C(=O)OCc1ccccc1", "enthalpy_of_homolysis_kcal_per_mol": 89.1}
{"bond": "C-H", "radicals_formed": "C[C](C)C(N)C(=O)OCc1ccccc1 + hydrogen atom, [H]", "enthalpy_of_homolysis_kcal_per_mol": 97.8}
{"bond": "C-O", "radicals_formed": "CC(C)C(N)[C]=O + [O]Cc1ccccc1", "enthalpy_of_homolysis_kcal_per_mol": 100.1}
{"bond": "N-H", "radicals_formed": "CC(C)C([NH])C(=O)OCc1ccccc1 + hydrogen atom, [H]", "enthalpy_of_homolysis_kcal_per_mol": 100.5}
{"bond": "C-H", "radicals_formed": "[CH2]C(C)C(N)C(=O)OCc1ccccc1 + hydrogen atom, [H]", "enthalpy_of_homolysis_kcal_per_mol": 101.6}
{"bond": "C-C", "radicals_formed": "[CH2]OC(=O)C(N)C(C)C + phenyl radical, [c]1ccccc1", "enthalpy_of_homolysis_kcal_per_mol": 102.5}
{"bond": "C-H", "radicals_formed": "CC(C)C(N)C(=O)OCc1c[c]ccc1 + hydrogen atom, [H]", "enthalpy_of_homolysis_kcal_per_mol": 112.7}
{"bond": "C-H", "radicals_formed": "CC(C)C(N)C(=O)OCc1cc[c]cc1 + hydrogen atom, [H]", "enthalpy_of_homolysis_kcal_per_mol": 112.8}
{"bond": "C-H", "radicals_formed": "CC(C)C(N)C(=O)OCc1[c]cccc1 + hydrogen atom, [H]", "enthalpy_of_homolysis_kcal_per_mol": 112.8}

## CC(CC1CC1)OC(=O)CC(F)(F)F

{"bond": "C-C", "radicals_formed": "C[CH]OC(=O)CC(F)(F)F + [CH2]C1CC1", "enthalpy_of_homolysis_kcal_per_mol": 87.4}
{"bond": "C-C", "radicals_formed": "methyl radical, [CH3] + O=C(CC(F)(F)F)O[CH]CC1CC1", "enthalpy_of_homolysis_kcal_per_mol": 91.0}
{"bond": "C-C", "radicals_formed": "CC(CC1CC1)O[C]=O + [CH2]C(F)(F)F", "enthalpy_of_homolysis_kcal_per_mol": 92.1}
{"bond": "C-O", "radicals_formed": "C[CH]CC1CC1 + [O]C(=O)CC(F)(F)F", "enthalpy_of_homolysis_kcal_per_mol": 93.8}
{"bond": "C-C", "radicals_formed": "[CH2]C(=O)OC(C)CC1CC1 + F[C](F)F", "enthalpy_of_homolysis_kcal_per_mol": 93.9}
{"bond": "C-H", "radicals_formed": "CC([CH]C1CC1)OC(=O)CC(F)(F)F + hydrogen atom, [H]", "enthalpy_of_homolysis_kcal_per_mol": 97.6}
{"bond": "C-H", "radicals_formed": "CC(CC1CC1)OC(=O)[CH]C(F)(F)F + hydrogen atom, [H]", "enthalpy_of_homolysis_kcal_per_mol": 100.1}
{"bond": "C-C", "radicals_formed": "[CH2]C(C)OC(=O)CC(F)(F)F + [CH]1CC1", "enthalpy_of_homolysis_kcal_per_mol": 100.1}
{"bond": "C-H", "radicals_formed": "C[C](CC1CC1)OC(=O)CC(F)(F)F + hydrogen atom, [H]", "enthalpy_of_homolysis_kcal_per_mol": 100.5}
{"bond": "C-O", "radicals_formed": "CC([O])CC1CC1 + O=[C]CC(F)(F)F", "enthalpy_of_homolysis_kcal_per_mol": 102.0}
{"bond": "C-H", "radicals_formed": "[CH2]C(CC1CC1)OC(=O)CC(F)(F)F + hydrogen atom, [H]", "enthalpy_of_homolysis_kcal_per_mol": 102.9}
{"bond": "C-H", "radicals_formed": "CC(C[C]1CC1)OC(=O)CC(F)(F)F + hydrogen atom, [H]", "enthalpy_of_homolysis_kcal_per_mol": 106.5}
{"bond": "C-H", "radicals_formed": "CC(CC1[CH]C1)OC(=O)CC(F)(F)F + hydrogen atom, [H]", "enthalpy_of_homolysis_kcal_per_mol": 109.0}
{"bond": "C-F", "radicals_formed": "CC(CC1CC1)OC(=O)C[C](F)F + fluorine atom, [F]", "enthalpy_of_homolysis_kcal_per_mol": 126.7}